**Calculated geometry and vibrations (gas phase, Å, at the energy minimum)**

C[S@](=O)C(=O)C(=O)CCl, C4H5ClO3S

14
C4H5ClO3S
C -2.3775 0.5466 -0.0034
S -1.1769 -0.7368 -0.4002
O -0.7600 -1.3777 0.8716
C 0.1433 0.5143 -0.7732
O 0.0396 1.3154 -1.6521
C 1.3318 0.4647 0.2143
O 1.5608 1.4362 0.8836
C 2.1352 -0.8069 0.3015
Cl 2.0806 -1.6694 -1.2518
H -2.0140 1.1189 0.8471
H -2.5052 1.1744 -0.8830
H -3.3051 0.0387 0.2457
H 1.6823 -1.4475 1.0541
H 3.1652 -0.5709 0.5460

Vibrational wavenumbers, cm⁻¹: 38, 58, 64, 124, 171, 196, 219, 256, 315, 345, 370, 406, 495, 594, 682, 711, 814, 878, 952, 962, 977, 1108, 1150, 1223, 1282, 1329, 1439, 1454, 1474, 1782, 1792, 3048, 3097, 3160, 3166, 3176
Zero-point energy: 235 kJ/mol
Entropy at 298.15 K (vibrations below 60 cm^-1 counted as 60): 430.8 J/(mol K)
Rotational constants (GHz): 1.621, 0.941, 0.815

CSC(=O)C(=O)Br, C3H3BrO2S

10
C3H3BrO2S
C 1.8969 0.3039 -0.3301
S 0.3419 -0.1061 -1.1360
C -0.6574 -0.0773 0.3000
O -0.2868 0.1600 1.4172
C -2.1261 -0.4033 -0.0431
O -2.5007 -0.6437 -1.1406
Br -3.2832 -0.3818 1.4880
H 2.6497 0.3305 -1.1125
H 1.8207 1.2730 0.1524
H 2.1449 -0.4552 0.4048

Vibrational wavenumbers, cm⁻¹: 34, 115, 128, 136, 224, 259, 364, 390, 481, 629, 702, 728, 768, 982, 994, 1112, 1360, 1470, 1477, 1740, 1817, 3068, 3170, 3172
Zero-point energy: 151 kJ/mol
Entropy at 298.15 K (vibrations below 60 cm^-1 counted as 60): 387.3 J/(mol K)
Rotational constants (GHz): 3.999, 0.709, 0.605

CSC(=O)C(=O)C(=O)O, C4H4O4S

13
C4H4O4S
C 1.9062 -0.6469 -2.0180
S 0.4073 -1.3685 -1.3324
C 0.0724 -0.1071 -0.1717
O 0.7376 0.8822 0.0257
C -1.1908 -0.3637 0.6491
O -1.8242 -1.3818 0.5750
C -1.6201 0.8023 1.5342
O -2.2234 1.7411 1.1004
O -1.2733 0.6125 2.8085
H 2.6577 -0.5428 -1.2418
H 2.2517 -1.3311 -2.7876
H 1.6864 0.3249 -2.4491
H -1.5876 1.3790 3.3078

Vibrational wavenumbers, cm⁻¹: 19, 57, 109, 117, 126, 210, 224, 250, 353, 446, 461, 564, 626, 644, 739, 775, 793, 898, 982, 998, 1157, 1232, 1360, 1404, 1470, 1477, 1715, 1785, 1830, 3067, 3168, 3171, 3749
Zero-point energy: 215 kJ/mol
Entropy at 298.15 K (vibrations below 60 cm^-1 counted as 60): 417.4 J/(mol K)
Rotational constants (GHz): 3.045, 0.821, 0.726

CSC(=O)C(=O)C(C)=O, C5H6O3S

15
C5H6O3S
C -1.8606 1.9109 -2.1145
S -0.2618 1.0878 -2.0721
C -0.4356 0.3432 -0.4979
O -1.4152 0.3966 0.2064
C 0.7804 -0.4804 -0.0743
O 1.4961 -1.0263 -0.8763
C 1.0673 -0.5355 1.4287
C 1.4607 -1.8606 1.9972
O 1.0326 0.5075 2.0357
H -1.9639 2.5621 -1.2520
H -1.8839 2.4920 -3.0318
H -2.6578 1.1745 -2.1157
H 2.2681 -2.2871 1.4041
H 1.7612 -1.7415 3.0328
H 0.6125 -2.5431 1.9297

Vibrational wavenumbers, cm⁻¹: 24, 49, 99, 116, 126, 137, 192, 243, 252, 312, 433, 476, 548, 575, 683, 736, 753, 829, 979, 982, 1000, 1046, 1154, 1308, 1358, 1399, 1469, 1472, 1476, 1478, 1714, 1766, 1776, 3049, 3066, 3124, 3168, 3170, 3173
Zero-point energy: 273 kJ/mol
Entropy at 298.15 K (vibrations below 60 cm^-1 counted as 60): 431.4 J/(mol K)
Rotational constants (GHz): 3.066, 0.818, 0.716

CSC(=O)C(=O)C(N)=O, C4H5NO3S

14
C4H5NO3S
C -0.7850 -0.0607 3.0339
S 0.4801 0.5206 1.8949
C -0.0520 -0.3660 0.4823
O -0.9615 -1.1575 0.4451
C 0.7891 -0.1119 -0.7648
O 1.9812 -0.2961 -0.7823
C 0.0174 0.3767 -1.9936
N 0.7035 0.2139 -3.1406
O -1.0768 0.8824 -1.8693
H -0.6600 0.5082 3.9506
H -0.6534 -1.1204 3.2272
H -1.7676 0.1175 2.6081
H 1.6559 -0.1010 -3.1015
H 0.3292 0.5943 -3.9900

Vibrational wavenumbers, cm⁻¹: 28, 59, 85, 106, 143, 186, 241, 300, 322, 354, 455, 478, 555, 618, 632, 708, 738, 803, 896, 983, 996, 1096, 1202, 1357, 1397, 1467, 1479, 1614, 1720, 1765, 1787, 3067, 3169, 3172, 3598, 3737
Zero-point energy: 247 kJ/mol
Entropy at 298.15 K (vibrations below 60 cm^-1 counted as 60): 423.8 J/(mol K)
Rotational constants (GHz): 2.964, 0.836, 0.745

CSC(=O)C(=O)C1CCC1, C7H10O2S

20
C7H10O2S
C 0.3148 3.9348 1.2403
S 0.3297 2.3145 2.0217
C 0.4182 1.3662 0.5474
O 0.4555 1.8210 -0.5723
C 0.4449 -0.1471 0.8135
O 0.4670 -0.5437 1.9551
C 0.3833 -1.0151 -0.3972
C 0.3862 -2.5402 -0.2039
C -0.7125 -2.6357 -1.2857
C -1.0233 -1.1407 -1.0558
H 1.2232 4.0792 0.6636
H -0.5482 4.0284 0.5882
H 0.2601 4.6654 2.0423
H 1.1064 -0.6712 -1.1354
H 1.3222 -3.0638 -0.3780
H 0.0096 -2.7937 0.7853
H -0.2844 -2.7974 -2.2733
H -1.5195 -3.3455 -1.1257
H -1.8110 -1.0072 -0.3145
H -1.2222 -0.5081 -1.9155

Vibrational wavenumbers, cm⁻¹: 34, 43, 104, 118, 122, 133, 194, 252, 284, 302, 439, 464, 568, 637, 710, 740, 768, 787, 808, 905, 942, 950, 967, 981, 994, 1034, 1064, 1132, 1200, 1212, 1234, 1250, 1264, 1280, 1283, 1358, 1392, 1470, 1477, 1487, 1493, 1519, 1716, 1768, 3064, 3066, 3073, 3079, 3094, 3128, 3140, 3148, 3163, 3166
Zero-point energy: 419 kJ/mol
Entropy at 298.15 K (vibrations below 60 cm^-1 counted as 60): 436.9 J/(mol K)
Rotational constants (GHz): 2.945, 0.604, 0.534